Bonds broken and formed (calculated, gas phase, 298.15 K, bond dissociation enthalpies in kJ/mol, from a machine-learned potential, ±2 kJ/mol)

C#CCPCC(=C)C + O → C=C(C)CO + C#CCP
Broken: C-P in C#CCPCC(=C)C 258.8, O-H in O 496.4
Formed: C-O in C=C(C)CO 338.0, P-H in C#CCP 342.6
ΔH = 755.2 - 680.6 = 74.6 kJ/mol

COCCC=NO + [H][H] → CCC=NO + CO
Broken: C-O in COCCC=NO 361.2, H-H in [H][H] 435.4
Formed: C-H in CCC=NO 426.0, O-H in CO 438.1
ΔH = 796.6 - 864.1 = -67.5 kJ/mol

O=C(O)c1ccc2ccc(Cl)cc2n1 + ClCl → Clc1ccc2ccc(Cl)nc2c1 + O=C(O)Cl
Broken: C-C in O=C(O)c1ccc2ccc(Cl)cc2n1 424.1, Cl-Cl in ClCl 242.0
Formed: C-Cl in Clc1ccc2ccc(Cl)nc2c1 386.3, C-Cl in O=C(O)Cl 352.0
ΔH = 666.1 - 738.3 = -72.2 kJ/mol

N#Cc1cc(Cl)ccn1 + N → N#Cc1cc(Cl)cc(N)n1 + [H][H]
Broken: C-H in N#Cc1cc(Cl)ccn1 454.5, N-H in N 448.6
Formed: C-N in N#Cc1cc(Cl)cc(N)n1 450.3, H-H in [H][H] 435.4
ΔH = 903.1 - 885.7 = 17.4 kJ/mol